Computed bond dissociation enthalpies (isolated molecules, 298.15 K, ±1.9 kJ/mol)

**N#Cc1cn[nH]n1**

bond	radicals formed	bond dissociation enthalpy (kJ/mol)
C-C	[C]#N + [c]1cn[nH]n1	574
C-H	N#Cc1[c]n[nH]n1 + [H]	508
N-H	N#CC1=N[N]N=C1 + [H]	474

**N#Cc1cncnn1**

bond	radicals formed	bond dissociation enthalpy (kJ/mol)
C-C	[C]#N + [c]1cncnn1	519
C-H	N#Cc1cn[c]nn1 + [H]	467
C-H	N#Cc1[c]ncnn1 + [H]	447

**N#Cc1cnncn1**

bond	radicals formed	bond dissociation enthalpy (kJ/mol)
C-C	[C]#N + [c]1cnncn1	503
C-H	N#Cc1cnn[c]n1 + [H]	466
C-H	N#Cc1[c]nncn1 + [H]	462

**N#Cc1cnnnc1**

bond	radicals formed	bond dissociation enthalpy (kJ/mol)
C-C	[C]#N + [c]1cnnnc1	530
C-H	N#Cc1[c]nnnc1 + [H]	456

**N#Cc1conc1N**

bond	radicals formed	bond dissociation enthalpy (kJ/mol)
C-C	[C]#N + Nc1[c]con1	590
C-H	N#Cc1[c]onc1N + [H]	498
C-N	N#Cc1[c]noc1 + [NH2]	476
N-H	N#Cc1conc1[NH] + [H]	410

**N#Cc1csnn1**

bond	radicals formed	bond dissociation enthalpy (kJ/mol)
C-C	[C]#N + [c]1csnn1	556
C-H	N#Cc1[c]snn1 + [H]	503

**N#Cc1n[nH]cc1N**

bond	radicals formed	bond dissociation enthalpy (kJ/mol)
C-C	[C]#N + Nc1[c]n[nH]c1	583
C-H	N#Cc1n[nH][c]c1N + [H]	490
C-N	N#Cc1[c]c[nH]n1 + [NH2]	460
N-H	N#CC1=N[N]C=C1N + [H]	391
N-H	N#Cc1n[nH]cc1[NH] + [H]	376

**N#Cc1nc(F)no1**

bond	radicals formed	bond dissociation enthalpy (kJ/mol)
C-F	N#Cc1n[c]no1 + [F]	544
C-C	[C]#N + Fc1n[c]on1	543